## Computed tautomers (gas phase, 298.15 K, ±2 kJ/mol)

| tautomer A | tautomer B | ΔH (A to B) (kJ/mol) | ΔG (A to B) (kJ/mol) |
| --- | --- | --- | --- |
| C=CCCCCCOC(=C)O | C=CCCCCCOC(C)=O | -106.8 | -109.0 |